Relaxed molecules: computed positions (Å); atoms in the order of the SMILES, hydrogens last

18
C7H7NO2S
C -2.379 2.375 0.775
C -2.773 1.795 -0.549
O -3.728 2.117 -1.194
O -1.975 0.807 -1.078
N -0.867 0.482 -0.276
C -0.185 -0.431 -0.857
C 1.015 -0.952 -0.243
C 1.824 -1.931 -0.764
C 2.926 -2.231 0.076
C 2.928 -1.472 1.212
S 1.600 -0.393 1.274
H -2.346 1.598 1.534
H -3.112 3.131 1.031
H -1.384 2.809 0.718
H -0.493 -0.832 -1.819
H 1.627 -2.411 -1.711
H 3.678 -2.971 -0.149
H 3.642 -1.490 2.018

Bonds of each atom but hydrogen, with their lengths:
C1: C2 1.498, H12 1.087, H13 1.084, H14 1.087
C2: C1 1.498, O3 1.197, O4 1.376
O3: C2 1.197
O4: C2 1.376, N5 1.406
N5: O4 1.406, C6 1.279
C6: N5 1.279, C7 1.445, H15 1.087
C7: C6 1.445, C8 1.373, S11 1.719
C8: C7 1.373, C9 1.418, H16 1.080
C9: C8 1.418, C10 1.366, H17 1.079
C10: C9 1.366, S11 1.712, H18 1.077
S11: C7 1.719, C10 1.712

Double bonds: C2=O3, N5=C6
Aromatic bonds: C7:C8, C7:S11, C8:C9, C9:C10, C10:S11

N5=C6 E: O4 and C7 on opposite sides

SMILES: CC(=O)O/N=C/c1cccs1

24
C10H13P
C 2.083 -2.041 2.440
P 1.677 -0.704 1.247
C 1.330 -1.734 -0.237
C -0.012 -0.362 1.828
C -1.024 0.270 1.208
C -1.035 0.900 -0.119
C 0.108 1.452 -0.707
C 0.044 2.044 -1.961
C -1.162 2.099 -2.653
C -2.310 1.572 -2.072
C -2.247 0.988 -0.813
H 1.314 -2.813 2.466
H 3.032 -2.493 2.155
H 2.201 -1.617 3.436
H 0.623 -2.532 -0.009
H 0.924 -1.116 -1.035
H 2.267 -2.169 -0.583
H -0.220 -0.726 2.831
H -1.972 0.319 1.735
H 1.048 1.431 -0.172
H 0.937 2.469 -2.397
H -1.208 2.558 -3.630
H -3.254 1.620 -2.596
H -3.144 0.585 -0.360

Bonds of each atom but hydrogen, with their lengths:
C1: P2 1.837, H12 1.090, H13 1.089, H14 1.089
P2: C1 1.837, C3 1.839, C4 1.819
C3: P2 1.839, H15 1.090, H16 1.088, H17 1.089
C4: P2 1.819, C5 1.345, H18 1.087
C5: C4 1.345, C6 1.469, H19 1.086
C6: C5 1.469, C7 1.399, C11 1.399
C7: C6 1.399, C8 1.388, H20 1.082
C8: C7 1.388, C9 1.392, H21 1.081
C9: C8 1.392, C10 1.390, H22 1.080
C10: C9 1.390, C11 1.389, H23 1.081
C11: C6 1.399, C10 1.389, H24 1.083

Double bond: C4=C5
Aromatic bonds: C6:C7, C6:C11, C7:C8, C8:C9, C9:C10, C10:C11

C4=C5 Z: P2 and C6 on the same side

SMILES: CP(C)/C=C\c1ccccc1

30
C14H14FN
C 2.260 -3.132 1.082
C 2.661 -1.917 0.717
C 1.791 -0.969 -0.036
F 2.456 -0.595 -1.214
C 1.484 0.293 0.744
C 0.677 1.312 -0.064
C 0.418 2.592 0.683
C 0.773 2.863 1.938
C -0.627 0.707 -0.544
C -0.775 0.298 -1.868
C -1.950 -0.304 -2.301
C -2.994 -0.505 -1.399
C -4.208 -1.134 -1.835
N -5.186 -1.645 -2.184
C -2.860 -0.095 -0.070
C -1.684 0.507 0.346
H 1.277 -3.498 0.818
H 2.899 -3.790 1.652
H 3.650 -1.555 0.975
H 0.872 -1.469 -0.346
H 2.425 0.745 1.063
H 0.933 0.005 1.642
H 1.259 1.563 -0.955
H -0.121 3.346 0.119
H 1.308 2.154 2.554
H 0.538 3.819 2.382
H 0.042 0.439 -2.562
H -2.059 -0.622 -3.327
H -3.677 -0.250 0.621
H -1.584 0.834 1.373

Bonds of each atom but hydrogen, with their lengths:
C1: C2 1.331, H17 1.082, H18 1.080
C2: C1 1.331, C3 1.491, H19 1.084
C3: C2 1.491, F4 1.403, C5 1.515, H20 1.091
F4: C3 1.403
C5: C3 1.515, C6 1.531, H21 1.092, H22 1.092
C6: C5 1.531, C7 1.504, C9 1.516, H23 1.093
C7: C6 1.504, C8 1.332, H24 1.085
C8: C7 1.332, H25 1.081, H26 1.080
C9: C6 1.516, C10 1.394, C16 1.396
C10: C9 1.394, C11 1.389, H27 1.081
C11: C10 1.389, C12 1.394, H28 1.080
C12: C11 1.394, C13 1.435, C15 1.397
C13: C12 1.435, N14 1.157
N14: C13 1.157
C15: C12 1.397, C16 1.385, H29 1.081
C16: C9 1.396, C15 1.385, H30 1.082

Double bonds: C1=C2, C7=C8
Triple bond: C13#N14
Aromatic bonds: C9:C10, C9:C16, C10:C11, C11:C12, C12:C15, C15:C16

C3 [C@H]: H20, F4, C5 anticlockwise seen from C2
C6 [C@H]: H23, C7, C9 anticlockwise seen from C5

SMILES: C=C[C@H](F)C[C@H](C=C)c1ccc(C#N)cc1

18
C6H8N2O2
C -2.517 2.158 0.338
C -1.187 2.101 0.386
C -0.317 1.874 -0.809
C 0.458 0.593 -0.779
C 0.285 -0.397 0.109
C 1.093 -1.592 0.041
N 0.900 -2.535 0.889
N 1.793 -3.655 0.661
O 1.337 -4.720 1.006
O 2.901 -3.452 0.197
H -3.051 2.037 -0.596
H -3.104 2.325 1.229
H -0.682 2.218 1.338
H -0.922 1.892 -1.720
H 0.398 2.697 -0.911
H 1.211 0.469 -1.550
H -0.457 -0.337 0.894
H 1.861 -1.676 -0.725

Bonds of each atom but hydrogen, with their lengths:
C1: C2 1.332, H11 1.083, H12 1.080
C2: C1 1.332, C3 1.495, H13 1.084
C3: C2 1.495, C4 1.497, H14 1.094, H15 1.095
C4: C3 1.497, C5 1.341, H16 1.085
C5: C4 1.341, C6 1.444, H17 1.082
C6: C5 1.444, N7 1.283, H18 1.088
N7: C6 1.283, N8 1.450
N8: N7 1.450, O9 1.209, O10 1.218
O9: N8 1.209
O10: N8 1.218

Double bonds: C1=C2, C4=C5, C6=N7, N8=O9

C4=C5 E: C3 and C6 on opposite sides
C6=N7 E: C5 and N8 on opposite sides

SMILES: C=CC/C=C/C=N/[N+](=O)[O-]